Bond lengths and angles, computed (gas phase, atoms numbered as in the SMILES, hydrogens last)

CO/C(=N/O)c1c(C)ccc(O)c1F:

bond: length (Å)
C1-O2: 1.428
O2-C3: 1.343
C3=N4: 1.277
N4-O5: 1.411
C3-C6: 1.480
C6:C7: 1.400
C7-C8: 1.501
C7:C9: 1.392
C9:C10: 1.391
C10:C11: 1.385
C11-O12: 1.358
C11:C13: 1.388
C13-F14: 1.350
C13:C6: 1.382
C1-H15: 1.088
C1-H16: 1.088
C1-H17: 1.084
O5-H18: 0.959
C8-H19: 1.090
C8-H20: 1.088
C8-H21: 1.089
C9-H22: 1.081
C10-H23: 1.080
O12-H24: 0.962

angle: value (degrees)
C1-O2-C3: 115.6
O2-C3-N4: 119.9
O2-C3-C6: 113.3
N4-C3-C6: 126.8
C3-N4-O5: 110.7
C3-C6-C7: 121.7
C3-C6-C13: 119.1
C7-C6-C13: 119.2
C6-C7-C8: 120.5
C6-C7-C9: 118.1
C8-C7-C9: 121.4
C7-C9-C10: 122.0
C9-C10-C11: 119.9
C10-C11-O12: 120.4

C=CO[C@@H](/C=C\[N+](=O)[O-])[S@@](C)=O:

bond: length (Å)
C1=C2: 1.331
C2-O3: 1.365
O3-C4: 1.411
C4-C5: 1.490
C5=C6: 1.331
C6-N7: 1.453
N7=O8: 1.227
N7-O9: 1.222
C4-S10: 1.846
S10-C11: 1.795
S10=O12: 1.477
C1-H13: 1.079
C1-H14: 1.078
C2-H15: 1.079
C4-H16: 1.087
C5-H17: 1.083
C6-H18: 1.077
C11-H19: 1.087
C11-H20: 1.088
C11-H21: 1.088

angle: value (degrees)
C1-C2-O3: 127.7
C2-O3-C4: 116.0
O3-C4-C5: 109.7
O3-C4-S10: 103.0
C5-C4-S10: 109.5
C4-C5-C6: 131.0
C5-C6-N7: 125.1
C6-N7-O8: 119.6
C6-N7-O9: 115.7
O8-N7-O9: 124.7
C4-S10-C11: 95.7
C4-S10-O12: 107.7
C11-S10-O12: 106.8

C#C[C@@H](CC1CCNCC1)[C@@H]1CCCC[C@@H]([C@H](O)[C@@H]2CCOO2)C1:

bond: length (Å)
C1#C2: 1.207
C2-C3: 1.467
C3-C4: 1.534
C4-C5: 1.525
C5-C6: 1.527
C6-C7: 1.527
C7-N8: 1.459
N8-C9: 1.459
C9-C10: 1.525
C3-C11: 1.546
C11-C12: 1.534
C12-C13: 1.530
C13-C14: 1.530
C14-C15: 1.531
C15-C16: 1.535
C16-C17: 1.534
C17-O18: 1.421
C17-C19: 1.523
C19-C20: 1.533
C20-C21: 1.528
C21-O22: 1.420
O22-O23: 1.457
C16-C24: 1.536
C10-C5: 1.527
C24-C11: 1.534
O23-C19: 1.439
C1-H25: 1.062
C3-H26: 1.094
C4-H27: 1.095
C4-H28: 1.092
C5-H29: 1.096
C6-H30: 1.092
C6-H31: 1.096
C7-H32: 1.090
C7-H33: 1.094
N8-H34: 1.013
C9-H35: 1.090
C9-H36: 1.094
C10-H37: 1.093
C10-H38: 1.096
C11-H39: 1.091
C12-H40: 1.093
C12-H41: 1.093
C13-H42: 1.092
C13-H43: 1.093
C14-H44: 1.089
C14-H45: 1.092
C15-H46: 1.094
C15-H47: 1.093
C16-H48: 1.095
C17-H49: 1.098
O18-H50: 0.963
C19-H51: 1.089
C20-H52: 1.087
C20-H53: 1.088
C21-H54: 1.091
C21-H55: 1.087
C24-H56: 1.092
C24-H57: 1.093

angle: value (degrees)
C1-C2-C3: 179.4
C2-C3-C4: 111.3
C2-C3-C11: 111.8
C4-C3-C11: 112.9
C3-C4-C5: 115.0
C4-C5-C6: 113.2
C4-C5-C10: 110.2
C6-C5-C10: 109.3
C5-C6-C7: 111.0
C6-C7-N8: 114.2
C7-N8-C9: 111.2
N8-C9-C10: 113.7
C9-C10-C5: 111.4
C3-C11-C12: 110.3

C#C[C@@H](CC1CCNCC1)[C@@H]1CCCC[C@H]([C@@H](O)[C@@H]2CCOO2)C1:

bond: length (Å)
C1#C2: 1.207
C2-C3: 1.466
C3-C4: 1.534
C4-C5: 1.526
C5-C6: 1.528
C6-C7: 1.521
C7-N8: 1.457
N8-C9: 1.458
C9-C10: 1.520
C3-C11: 1.547
C11-C12: 1.528
C12-C13: 1.524
C13-C14: 1.528
C14-C15: 1.532
C15-C16: 1.541
C16-C17: 1.531
C17-O18: 1.425
C17-C19: 1.523
C19-C20: 1.536
C20-C21: 1.527
C21-O22: 1.421
O22-O23: 1.458
C16-C24: 1.530
C10-C5: 1.528
C24-C11: 1.535
O23-C19: 1.429
C1-H25: 1.062
C3-H26: 1.094
C4-H27: 1.094
C4-H28: 1.092
C5-H29: 1.096
C6-H30: 1.094
C6-H31: 1.091
C7-H32: 1.102
C7-H33: 1.090
N8-H34: 1.011
C9-H35: 1.090
C9-H36: 1.102
C10-H37: 1.092
C10-H38: 1.094
C11-H39: 1.096
C12-H40: 1.093
C12-H41: 1.094
C13-H42: 1.092
C13-H43: 1.094
C14-H44: 1.092
C14-H45: 1.093
C15-H46: 1.092
C15-H47: 1.090
C16-H48: 1.093
C17-H49: 1.097
O18-H50: 0.959
C19-H51: 1.089
C20-H52: 1.087
C20-H53: 1.087
C21-H54: 1.088
C21-H55: 1.091
C24-H56: 1.094
C24-H57: 1.096

angle: value (degrees)
C1-C2-C3: 179.1
C2-C3-C4: 110.6
C2-C3-C11: 110.8
C4-C3-C11: 113.3
C3-C4-C5: 114.6
C4-C5-C6: 112.6
C4-C5-C10: 110.2
C6-C5-C10: 109.6
C5-C6-C7: 111.2
C6-C7-N8: 109.6
C7-N8-C9: 110.9
N8-C9-C10: 109.2
C9-C10-C5: 111.4
C3-C11-C12: 112.0

C#C[C@@H](CC1CCNCC1)[C@H]1CCCC[C@@H]([C@@H](O)[C@H]2CCOO2)C1:

bond: length (Å)
C1#C2: 1.207
C2-C3: 1.466
C3-C4: 1.534
C4-C5: 1.525
C5-C6: 1.528
C6-C7: 1.520
C7-N8: 1.457
N8-C9: 1.457
C9-C10: 1.520
C3-C11: 1.547
C11-C12: 1.531
C12-C13: 1.531
C13-C14: 1.530
C14-C15: 1.527
C15-C16: 1.535
C16-C17: 1.537
C17-O18: 1.420
C17-C19: 1.526
C19-C20: 1.536
C20-C21: 1.523
C21-O22: 1.421
O22-O23: 1.453
C16-C24: 1.531
C10-C5: 1.528
C24-C11: 1.530
O23-C19: 1.437
C1-H25: 1.062
C3-H26: 1.094
C4-H27: 1.095
C4-H28: 1.092
C5-H29: 1.096
C6-H30: 1.094
C6-H31: 1.091
C7-H32: 1.090
C7-H33: 1.102
N8-H34: 1.011
C9-H35: 1.090
C9-H36: 1.102
C10-H37: 1.092
C10-H38: 1.094
C11-H39: 1.097
C12-H40: 1.091
C12-H41: 1.093
C13-H42: 1.091
C13-H43: 1.093
C14-H44: 1.092
C14-H45: 1.092
C15-H46: 1.091
C15-H47: 1.093
C16-H48: 1.096
C17-H49: 1.094
O18-H50: 0.963
C19-H51: 1.089
C20-H52: 1.087
C20-H53: 1.087
C21-H54: 1.091
C21-H55: 1.087
C24-H56: 1.090
C24-H57: 1.096

angle: value (degrees)
C1-C2-C3: 179.1
C2-C3-C4: 111.2
C2-C3-C11: 111.5
C4-C3-C11: 112.9
C3-C4-C5: 115.0
C4-C5-C6: 112.8
C4-C5-C10: 110.1
C6-C5-C10: 109.7
C5-C6-C7: 111.0
C6-C7-N8: 109.7
C7-N8-C9: 111.0
N8-C9-C10: 109.3
C9-C10-C5: 111.4
C3-C11-C12: 112.4

C/C(=C\c1ccncc1)P(C)C:

bond: length (Å)
C1-C2: 1.507
C2=C3: 1.345
C3-C4: 1.470
C4:C5: 1.396
C5:C6: 1.389
C6:N7: 1.335
N7:C8: 1.337
C8:C9: 1.387
C2-P10: 1.822
P10-C11: 1.841
P10-C12: 1.832
C9:C4: 1.397
C1-H13: 1.092
C1-H14: 1.091
C1-H15: 1.088
C3-H16: 1.084
C5-H17: 1.080
C6-H18: 1.083
C8-H19: 1.082
C9-H20: 1.082
C11-H21: 1.089
C11-H22: 1.091
C11-H23: 1.089
C12-H24: 1.090
C12-H25: 1.091
C12-H26: 1.089

angle: value (degrees)
C1-C2-C3: 124.3
C1-C2-P10: 113.3
C3-C2-P10: 122.1
C2-C3-C4: 127.2
C3-C4-C5: 124.0
C3-C4-C9: 119.5
C5-C4-C9: 116.5
C4-C5-C6: 119.4
C5-C6-N7: 124.2
C6-N7-C8: 116.3
N7-C8-C9: 123.9
C8-C9-C4: 119.7
C2-P10-C11: 99.0
C2-P10-C12: 103.0